Bond dissociation enthalpies (calculated, gas phase, 298.15 K, ±0.5 kcal/mol)

**CP(C)CCS(C)=O**

| bond | radicals formed | bond dissociation enthalpy (kcal/mol) |
| --- | --- | --- |
| C-S | [CH2]CP(C)C + C[S]=O | 53.2 |
| C-S | CP(C)CC[S]=O + methyl radical, [CH3] | 54.6 |
| C-P | C[P]C + [CH2]CS(C)=O | 71.7 |
| C-P | methyl radical, [CH3] + C[P]CCS(C)=O | 74.4 |
| C-C | [CH2]P(C)C + [CH2]S(C)=O | 84.8 |
| C-H | CP(C)[CH]CS(C)=O + hydrogen atom, [H] | 93.8 |
| C-H | CP(C)C[CH]S(C)=O + hydrogen atom, [H] | 97.3 |
| C-H | [CH2]P(C)CCS(C)=O + hydrogen atom, [H] | 97.6 |
| C-H | [CH2]S(=O)CCP(C)C + hydrogen atom, [H] | 101.0 |

**CS(=O)(=O)CCBr**

| bond | radicals formed | bond dissociation enthalpy (kcal/mol) |
| --- | --- | --- |
| C-S | C[S](=O)=O + [CH2]CBr | 68.1 |
| C-Br | [CH2]CS(C)(=O)=O + bromine atom, [Br] | 68.4 |
| C-S | methyl radical, [CH3] + O=[S](=O)CCBr | 71.8 |
| C-C | [CH2]S(C)(=O)=O + [CH2]Br | 91.1 |
| C-H | CS(=O)(=O)C[CH]Br + hydrogen atom, [H] | 97.0 |
| C-H | CS(=O)(=O)[CH]CBr + hydrogen atom, [H] | 98.1 |
| C-H | [CH2]S(=O)(=O)CCBr + hydrogen atom, [H] | 104.6 |

**CS(=O)(=O)CCC=O**

| bond | radicals formed | bond dissociation enthalpy (kcal/mol) |
| --- | --- | --- |
| C-S | methyl radical, [CH3] + O=CCC[S](=O)=O | 72.2 |
| C-S | C[S](=O)=O + [CH2]CC=O | 72.3 |
| C-C | [CH2]CS(C)(=O)=O + formyl radical, [CH]=O | 83.2 |
| C-C | [CH2]S(C)(=O)=O + [CH2]C=O | 86.4 |
| C-H | CS(=O)(=O)CC[C]=O + hydrogen atom, [H] | 90.4 |
| C-H | CS(=O)(=O)C[CH]C=O + hydrogen atom, [H] | 90.8 |
| C-H | CS(=O)(=O)[CH]CC=O + hydrogen atom, [H] | 100.8 |
| C-H | [CH2]S(=O)(=O)CCC=O + hydrogen atom, [H] | 104.6 |

**CS(=O)(=O)CCCN**

| bond | radicals formed | bond dissociation enthalpy (kcal/mol) |
| --- | --- | --- |
| C-S | methyl radical, [CH3] + NCCC[S](=O)=O | 71.2 |
| C-S | C[S](=O)=O + [CH2]CCN | 73.6 |
| C-C | [CH2]CS(C)(=O)=O + [CH2]N | 82.7 |
| C-N | [CH2]CCS(C)(=O)=O + amino radical, [NH2] | 87.1 |
| C-H | CS(=O)(=O)CC[CH]N + hydrogen atom, [H] | 92.2 |
| C-C | [CH2]S(C)(=O)=O + [CH2]CN | 94.2 |
| C-H | CS(=O)(=O)C[CH]CN + hydrogen atom, [H] | 97.6 |
| C-H | CS(=O)(=O)[CH]CCN + hydrogen atom, [H] | 100.0 |
| N-H | CS(=O)(=O)CCC[NH] + hydrogen atom, [H] | 100.3 |
| C-H | [CH2]S(=O)(=O)CCCN + hydrogen atom, [H] | 104.9 |

**CS(=O)(=O)CCO**

| bond | radicals formed | bond dissociation enthalpy (kcal/mol) |
| --- | --- | --- |
| C-S | methyl radical, [CH3] + O=[S](=O)CCO | 72.1 |
| C-S | C[S](=O)=O + [CH2]CO | 73.8 |
| C-C | [CH2]S(C)(=O)=O + [CH2]O | 91.3 |
| C-H | CS(=O)(=O)C[CH]O + hydrogen atom, [H] | 92.2 |
| C-O | [CH2]CS(C)(=O)=O + hydroxyl radical, [OH] | 94.8 |
| C-H | CS(=O)(=O)[CH]CO + hydrogen atom, [H] | 101.1 |
| C-H | [CH2]S(=O)(=O)CCO + hydrogen atom, [H] | 104.5 |
| O-H | CS(=O)(=O)CC[O] + hydrogen atom, [H] | 106.8 |

**CS(=O)(=O)CCS**

| bond | radicals formed | bond dissociation enthalpy (kcal/mol) |
| --- | --- | --- |
| C-S | C[S](=O)=O + [CH2]CS | 70.6 |
| C-S | methyl radical, [CH3] + O=[S](=O)CCS | 71.9 |
| C-S | [CH2]CS(C)(=O)=O + sulfanyl radical, [SH] | 73.2 |
| C-C | [CH2]S(C)(=O)=O + [CH2]S | 85.9 |
| S-H | CS(=O)(=O)CC[S] + hydrogen atom, [H] | 87.3 |
| C-H | CS(=O)(=O)C[CH]S + hydrogen atom, [H] | 92.4 |
| C-H | CS(=O)(=O)[CH]CS + hydrogen atom, [H] | 98.6 |
| C-H | [CH2]S(=O)(=O)CCS + hydrogen atom, [H] | 104.8 |

**CS(=O)CCC(=O)O**

| bond | radicals formed | bond dissociation enthalpy (kcal/mol) |
| --- | --- | --- |
| C-S | C[S]=O + [CH2]CC(=O)O | 54.0 |
| C-S | methyl radical, [CH3] + O=[S]CCC(=O)O | 54.2 |
| C-C | [CH2]S(C)=O + [CH2]C(=O)O | 86.0 |
| C-C | [CH2]CS(C)=O + O=[C]O | 91.2 |
| C-H | CS(=O)C[CH]C(=O)O + hydrogen atom, [H] | 92.3 |
| C-H | CS(=O)[CH]CC(=O)O + hydrogen atom, [H] | 96.2 |
| C-H | [CH2]S(=O)CCC(=O)O + hydrogen atom, [H] | 100.4 |
| C-O | CS(=O)CC[C]=O + hydroxyl radical, [OH] | 109.6 |
| O-H | CS(=O)CCC([O])=O + hydrogen atom, [H] | 110.2 |

**CS(=O)CCC(C)(C)C**

| bond | radicals formed | bond dissociation enthalpy (kcal/mol) |
| --- | --- | --- |
| C-S | C[S]=O + [CH2]CC(C)(C)C | 54.1 |
| C-S | methyl radical, [CH3] + CC(C)(C)CC[S]=O | 54.4 |
| C-C | [CH2]CS(C)=O + tert-butyl radical, C[C](C)C | 84.9 |
| C-C | C[C](C)CCS(C)=O + methyl radical, [CH3] | 87.1 |
| C-C | [CH2]S(C)=O + [CH2]C(C)(C)C | 89.8 |
| C-H | CS(=O)[CH]CC(C)(C)C + hydrogen atom, [H] | 96.9 |
| C-H | CS(=O)C[CH]C(C)(C)C + hydrogen atom, [H] | 97.8 |
| C-H | [CH2]S(=O)CCC(C)(C)C + hydrogen atom, [H] | 101.1 |
| C-H | [CH2]C(C)(C)CCS(C)=O + hydrogen atom, [H] | 101.8 |